**Computed geometry (isolated molecules, Å, at the energy minimum)**

Cc1csc(C(C)C)n1, C7H11NS

Rotational constants (GHz): 2.223, 1.013, 0.822

20
Cc1csc(C(C)C)n1
H -2.79 0.37 -0.29
C 1.21 0.63 1.43
H 0.62 -0.94 -2.59
S 0.50 2.15 -0.47
C 1.39 1.90 0.98
H -2.11 -1.24 -0.02
N 0.38 -0.15 0.64
H -2.98 -0.89 -1.53
C -0.98 -0.05 -1.42
C -0.31 -1.24 -2.12
H -0.97 -1.65 -2.88
H 1.03 -0.28 3.34
C -0.06 0.52 -0.38
H 2.46 0.75 3.16
H 2.40 -0.85 2.39
C -2.30 -0.47 -0.78
H 1.99 2.68 1.42
H -0.09 -2.01 -1.39
H -1.18 0.73 -2.16
C 1.81 0.03 2.65

CC(C)c1cccc(C(=O)NCN)c1, C11H16N2O

Rotational constants (GHz): 1.277, 0.350, 0.301

30
CC(C)c1cccc(C(=O)NCN)c1
C -1.25 1.16 1.09
C 2.28 -1.04 -1.66
N -2.50 1.06 1.62
H 4.02 0.08 -2.30
O -0.44 1.97 1.51
H -3.93 1.77 2.91
H 2.96 0.97 -1.22
C 2.99 -1.70 -0.48
H 0.12 -2.09 -2.94
C 0.82 -0.81 -1.36
N -2.18 1.60 4.01
H 2.34 -1.72 -2.51
H 1.15 0.54 0.29
C -1.90 -0.38 -0.82
C -2.86 1.88 2.77
C 0.42 0.03 -0.32
H -3.05 0.25 1.40
H 2.49 0.73 -2.90
H -1.19 1.74 3.88
H 4.04 -1.89 -0.72
H -2.95 -0.19 -0.65
H -2.65 2.92 2.50
H 2.96 -1.05 0.40
C 2.98 0.26 -2.05
H 2.53 -2.65 -0.21
C -0.17 -1.43 -2.13
C -1.52 -1.22 -1.86
C -0.92 0.24 -0.04
H -2.32 0.64 4.29
H -2.27 -1.69 -2.48